**Computed effects of one substituent (gas phase, 298.15 K, machine-learned potential, ±2 kJ/mol)**

**Bond dissociation enthalpy**

| substituent | molecule | product | bond dissociation enthalpy (kJ/mol) |
| --- | --- | --- | --- |
| methoxy | COC1CC1 | CO[C]1CC1 + [H] | 431 |
| isopropyl | CC(C)C1CC1 | CC(C)[C]1CC1 + [H] | 445 |
| methylsulfinyl | CS(=O)C1CC1 | CS(=O)[C]1CC1 + [H] | 446 |
| 2-hydroxyethyl | OCCC1CC1 | OCC[C]1CC1 + [H] | 444 |
| propargyl | C#CCC1CC1 | C#CC[C]1CC1 + [H] | 447 |
| phenoxy | c1ccc(OC2CC2)cc1 | c1ccc(O[C]2CC2)cc1 + [H] | 436 |
| silyl | [SiH3]C1CC1 | [SiH3][C]1CC1 + [H] | 429 |
| 4-(trifluoromethyl)phenyl | FC(F)(F)c1ccc(C2CC2)cc1 | FC(F)(F)c1ccc([C]2CC2)cc1 + [H] | 409 |
| 4-cyanophenyl | N#Cc1ccc(C2CC2)cc1 | N#Cc1ccc([C]2CC2)cc1 + [H] | 406 |
| ethynyl | C#CC1CC1 | C#C[C]1CC1 + [H] | 416 |
| methoxycarbonyl | COC(=O)C1CC1 | COC(=O)[C]1CC1 + [H] | 455 |
| fluoro | FC1CC1 | F[C]1CC1 + [H] | 449 |

| substituent | molecule | product | bond dissociation enthalpy (kJ/mol) |
| --- | --- | --- | --- |
| phosphonooxy | C=CCc1cccc(OP(=O)(O)O)c1 | C=C[CH]c1cccc(OP(=O)(O)O)c1 + [H] | 339 |
| chloromethyl | C=CCc1cccc(CCl)c1 | C=C[CH]c1cccc(CCl)c1 + [H] | 342 |
| trifluoromethyl | C=CCc1cccc(C(F)(F)F)c1 | C=C[CH]c1cccc(C(F)(F)F)c1 + [H] | 343 |
| dimethylphosphino | C=CCc1cccc(P(C)C)c1 | C=C[CH]c1cccc(P(C)C)c1 + [H] | 342 |
| tert-butyl | C=CCc1cccc(C(C)(C)C)c1 | C=C[CH]c1cccc(C(C)(C)C)c1 + [H] | 328 |
| methyl | C=CCc1cccc(C)c1 | C=C[CH]c1cccc(C)c1 + [H] | 342 |
| vinyl | C=CCc1cccc(C=C)c1 | C=C[CH]c1cccc(C=C)c1 + [H] | 342 |

**Deprotonation enthalpy**

| substituent | molecule | product | deprotonation enthalpy (kJ/mol) |
| --- | --- | --- | --- |
| ethyl | CCCNC(=O)OCCC | CCC[N-]C(=O)OCCC | 1508 |
| H | CCCOC(=O)NC | CCCOC(=O)[N-]C | 1511 |
| ethynyl | C#CCNC(=O)OCCC | C#CC[N-]C(=O)OCCC | 1484 |
| dimethylamino | CCCOC(=O)NCN(C)C | CCCOC(=O)[N-]CN(C)C | 1498 |
| carbamoyl | CCCOC(=O)NCC(N)=O | CCCOC(=O)[N-]CC(N)=O | 1460 |
| trifluoromethyl | CCCOC(=O)NCC(F)(F)F | CCCOC(=O)[N-]CC(F)(F)F | 1462 |
| hydroxymethyl | CCCOC(=O)NCCO | CCCOC(=O)[N-]CCO | 1474 |
| cyclopropyl | CCCOC(=O)NCC1CC1 | CCCOC(=O)[N-]CC1CC1 | 1506 |
| amino | CCCOC(=O)NCN | CCCOC(=O)[N-]CN | 1495 |
| acetamido | CCCOC(=O)NCNC(C)=O | CCCOC(=O)[N-]CNC(C)=O | 1473 |
| methylthio | CCCOC(=O)NCSC | CCCOC(=O)[N-]CSC | 1480 |
| phenyl | CCCOC(=O)NCc1ccccc1 | CCCOC(=O)[N-]Cc1ccccc1 | 1491 |